A distorted molecule, computed positions (nm) and forces (kJ/mol/nm, ±9). Atoms in the order of the SMILES, hydrogens last

**C=CO[C@H](/C=C\C#N)c1ccc(C(F)(F)F)cc1**

Energy above the relaxed shape: 63.7 kJ/mol

atom x y z Fx Fy Fz
C1 -0.1000 -0.2996 0.0466 7 16 -24
C2 0.0109 -0.3162 -0.0251 58 -31 -17
O3 0.0693 -0.2278 -0.1108 -136 -225 263
C4 0.0005 -0.1057 -0.1324 1511 285 -559
C5 0.0775 -0.0462 -0.2545 -10437 1605 -361
C6 -0.0014 0.0210 -0.3493 2398 -1087 1310
C7 -0.1431 0.0391 -0.3445 424 -242 293
N8 -0.2578 0.0544 -0.3381 -57 26 -26
C9 0.0126 -0.0104 -0.0152 -44 -47 -47
C10 -0.0886 0.0823 0.0085 23 18 32
C11 -0.0768 0.1734 0.1127 -12 0 -1
C12 0.0364 0.1711 0.1935 -24 9 4
C13 0.0510 0.2719 0.3036 11 6 2
F14 0.1073 0.3853 0.2592 -9 -4 7
F15 -0.0671 0.3055 0.3566 6 2 -6
F16 0.1281 0.2267 0.4030 -4 4 -1
C17 0.1377 0.0788 0.1704 9 -33 -53
C18 0.1258 -0.0117 0.0657 -26 45 50
H19 -0.1331 -0.3814 0.1085 -10 -10 9
H20 -0.1581 -0.2088 0.0473 1 1 1
H21 0.0686 -0.4075 -0.0220 -14 -4 11
H22 -0.1052 -0.1257 -0.1521 132 129 -315
H23 0.1722 -0.0549 -0.2598 6310 -547 -409
H24 0.0505 0.0654 -0.4329 -148 112 -166
H25 -0.1769 0.0833 -0.0540 -6 -5 -4
H26 -0.1556 0.2447 0.1320 9 -6 -4
H27 0.2248 0.0772 0.2341 10 -1 14
H28 0.2032 -0.0849 0.0481 21 -18 -2